Reaction energies (computed, gas phase, 298.15 K, from a machine-learned potential, ±0.6 kcal/mol)

reaction	type	heat of reaction (kcal/mol)	ΔG (kcal/mol)
C#CCC=C=CC=O + methane, C → propyne, C#CC + CC=C=CC=O	exchange of groups with methane	0.0	-1.3
C#CCC=C=CCC=O + 1,3-butadiene, C=CC=C → C#CCC1CC=CCC1=CCC=O	Diels-Alder reaction with 1,3-butadiene	-52.7	-37.5
C#CCCC=C=C + hydrogen chloride, Cl → C#CCCC=CCCl	addition of hydrogen chloride to the C=C bond	-24.6	-13.8
C=C(C)C=C=CC + ethylene, C=C → CC=C1C=C(C)CCC1	Diels-Alder reaction with ethylene	-55.9	-41.8